Relaxed molecules, computed positions (Å). Atoms in no particular order

33
C11H21N
H -0.249 2.306 0.636
C 0.179 0.892 -0.946
C -0.430 1.254 0.406
H -0.132 -0.968 -4.606
H 1.984 0.351 -3.007
C -0.064 -0.585 -1.274
H 1.517 1.283 3.654
H 2.083 -1.232 -3.789
H -1.515 1.119 0.358
C -0.441 -0.516 -3.664
C 1.790 -0.723 -2.871
H 1.591 -1.341 -0.116
C -1.850 0.625 3.137
H -2.093 0.929 4.153
H -2.425 1.245 2.450
H -1.479 -0.789 -3.478
C 0.506 -1.465 -0.167
H -2.185 -0.403 3.001
H -1.149 -0.745 -1.280
H 1.255 1.084 -0.913
C -0.374 0.754 2.883
H 0.310 -2.509 -0.413
H -1.174 -1.293 1.161
H -0.238 1.530 -1.727
N 0.396 -1.023 -2.594
H 0.323 -1.729 1.972
C 0.455 1.190 3.835
C -0.097 -1.099 1.186
H 2.426 -1.089 -2.068
C 0.145 0.376 1.520
H -0.384 0.576 -3.785
H 0.091 1.464 4.816
H 1.230 0.534 1.533

Bonds of each atom but hydrogen, with their lengths:
C2: C3 1.526, C6 1.532, H20 1.093, H24 1.091
C3: H1 1.092, C2 1.526, H9 1.094, C30 1.531
C6: C2 1.532, C17 1.525, H19 1.097, N25 1.465
C10: H4 1.090, H16 1.089, N25 1.450, H31 1.100
C11: H5 1.100, H8 1.090, N25 1.453, H29 1.088
C13: H14 1.088, H15 1.089, H18 1.090, C21 1.503
C17: C6 1.525, H12 1.093, H22 1.090, C28 1.526
C21: C13 1.503, C27 1.336, C30 1.507
N25: C6 1.465, C10 1.450, C11 1.453
C27: H7 1.081, C21 1.336, H32 1.082
C28: C17 1.526, H23 1.095, H26 1.091, C30 1.532
C30: C3 1.531, C21 1.507, C28 1.532, H33 1.097

Double bond: C21=C27

SMILES: C=C(C)[C@H]1CC[C@H](N(C)C)CC1

Atoms in the order of the SMILES: C27, C21, C13, C30, C28, C17, C6, N25, C10, C11, C2, C3

26
C12H13N
C -0.327 0.729 1.666
C 1.678 -0.549 1.684
H 1.287 2.109 -1.930
C 1.192 -1.202 2.808
H -0.561 -2.299 0.307
H -1.671 0.244 3.269
C -0.722 0.023 2.796
C 0.896 0.430 1.069
H 0.017 -1.431 -2.576
C 0.736 1.487 -1.232
H 0.452 -3.191 -0.957
H 2.645 -0.814 1.278
C -1.269 -0.175 -1.295
H -0.955 1.512 1.264
N 0.007 -0.938 3.368
C -0.160 -2.338 -0.698
C -0.408 -1.372 -1.580
H -1.538 -0.178 -0.240
H 2.427 1.474 -0.039
C -1.198 1.920 -2.608
C 1.394 1.152 -0.109
H -0.717 2.826 -2.952
H -2.200 -0.256 -1.862
H -2.172 1.687 -3.014
C -0.610 1.123 -1.703
H 1.779 -1.976 3.285

Bonds of each atom but hydrogen, with their lengths:
C1: C7 1.390, C8 1.393, H14 1.081
C2: C4 1.388, C8 1.396, H12 1.082
C4: C2 1.388, N15 1.337, H26 1.082
C7: C1 1.390, H6 1.083, N15 1.335
C8: C1 1.393, C2 1.396, C21 1.469
C10: H3 1.085, C21 1.344, C25 1.472
C13: C17 1.502, H18 1.089, H23 1.093, C25 1.512
N15: C4 1.337, C7 1.335
C16: H5 1.083, H11 1.081, C17 1.331
C17: H9 1.084, C13 1.502, C16 1.331
C20: H22 1.082, H24 1.081, C25 1.342
C21: C8 1.469, C10 1.344, H19 1.084
C25: C10 1.472, C13 1.512, C20 1.342

Double bonds: C10=C21, C16=C17, C20=C25
Aromatic bonds: C1:C7, C1:C8, C2:C4, C2:C8, C4:N15, C7:N15

SMILES: C=CCC(=C)/C=C\c1ccncc1

Atoms in the order of the SMILES: C16, C17, C13, C25, C20, C10, C21, C8, C2, C4, N15, C7, C1